**Interaction energies of C#CCC and acetone, CC(C)=O, C···C (calculated, isolated molecules, molecules kept rigid in the shapes that they have in contact, zero with the same shapes far apart, from a machine-learned potential, ±0.4 kJ/mol)**

distance (Å)  interaction energy (kJ/mol)
3.01          -8.6
3.21          -16.6
3.41          -18.5
3.61          -17.4
3.81          -15.3
4.11          -11.9
4.41          -8.9
4.91          -5.5
5.41          -3.5
6.41          -1.6
7.41          -0.8
9.41          -0.3